# Conformers (computed, isolated molecules, atoms numbered as in the SMILES, hydrogens last, ±0.4 kJ/mol)

## O=C(N[C@@H]1OCCc2nnsc21)n1cnnn1

conformer	shape	energy above the lowest (kJ/mol)
1	O1-C2-N3-C4 -7°; C2-N3-C4-O5 -85°; O1-C2-N13-C14 -2°	0.00
2	O1-C2-N3-C4 -1°; C2-N3-C4-O5 -165°; O1-C2-N13-C14 -1°	3.18
3	O1-C2-N3-C4 -7°; C2-N3-C4-O5 -163°; O1-C2-N13-C14 -2°	3.72
4	O1-C2-N3-C4 2°; C2-N3-C4-O5 85°; O1-C2-N13-C14 1°	6.24
5	O1-C2-N3-C4 12°; C2-N3-C4-O5 68°; O1-C2-N13-C14 2°	7.88

## C#CC/C=C/Cc1ccccc1

conformer	shape	energy above the lowest (kJ/mol)
1	C2-C3-C4-C5 0°; C4-C5-C6-C7 0°; C5-C6-C7-C8 89°	0.00
2	C2-C3-C4-C5 -1°; C4-C5-C6-C7 119°; C5-C6-C7-C8 100°	1.78
3	C2-C3-C4-C5 121°; C4-C5-C6-C7 119°; C5-C6-C7-C8 127°	2.38
4	C2-C3-C4-C5 120°; C4-C5-C6-C7 -2°; C5-C6-C7-C8 88°	2.73
5	C2-C3-C4-C5 123°; C4-C5-C6-C7 -122°; C5-C6-C7-C8 78°	3.43

## C#CC/C=C\Cc1ccccc1

conformer	shape	energy above the lowest (kJ/mol)
1	C2-C3-C4-C5 -110°; C4-C5-C6-C7 109°; C5-C6-C7-C8 121°	0.00
2	C2-C3-C4-C5 122°; C4-C5-C6-C7 115°; C5-C6-C7-C8 -59°	2.10
3	C2-C3-C4-C5 -121°; C4-C5-C6-C7 -119°; C5-C6-C7-C8 78°	2.70

## Oc1cc(O[C@@H]2C[C@@H](N(O)C(F)F)[C@H]3C[C@H]32)cc(Cl)n1

conformer	shape	energy above the lowest (kJ/mol)
1	H21-O1-C2-C3 -180°; C3-C4-O5-C6 180°; C4-O5-C6-C7 -169°; C7-C8-N9-O10 47°; C8-N9-O10-H27 125°	0.00
2	H21-O1-C2-C3 180°; C3-C4-O5-C6 0°; C4-O5-C6-C7 -169°; C7-C8-N9-O10 64°; C8-N9-O10-H27 -138°	1.04
3	H21-O1-C2-C3 180°; C3-C4-O5-C6 -179°; C4-O5-C6-C7 -170°; C7-C8-N9-O10 71°; C8-N9-O10-H27 58°	1.13
4	H21-O1-C2-C3 180°; C3-C4-O5-C6 -2°; C4-O5-C6-C7 -77°; C7-C8-N9-O10 51°; C8-N9-O10-H27 130°	2.52
5	H21-O1-C2-C3 180°; C3-C4-O5-C6 0°; C4-O5-C6-C7 -78°; C7-C8-N9-O10 174°; C8-N9-O10-H27 -136°	3.12

## Oc1cc(O[C@@H]2C[C@H](N(O)C(F)F)[C@@H]3C[C@@H]32)cc(Cl)n1

conformer	shape	energy above the lowest (kJ/mol)
1	H21-O1-C2-C3 -180°; C3-C4-O5-C6 -176°; C4-O5-C6-C7 -171°; C7-C8-N9-O10 71°; C8-N9-O10-H27 -137°	0.00
2	H21-O1-C2-C3 180°; C3-C4-O5-C6 2°; C4-O5-C6-C7 -169°; C7-C8-N9-O10 -179°; C8-N9-O10-H27 112°	0.36
3	H21-O1-C2-C3 180°; C3-C4-O5-C6 0°; C4-O5-C6-C7 -79°; C7-C8-N9-O10 -178°; C8-N9-O10-H27 112°	2.15
4	H21-O1-C2-C3 -180°; C3-C4-O5-C6 -178°; C4-O5-C6-C7 -168°; C7-C8-N9-O10 -51°; C8-N9-O10-H27 -130°	3.99
5	H21-O1-C2-C3 180°; C3-C4-O5-C6 -178°; C4-O5-C6-C7 -169°; C7-C8-N9-O10 -69°; C8-N9-O10-H27 134°	4.15

## Cc1ccc(-c2cc(CC#N)[nH]n2)cc1

conformer	shape	energy above the lowest (kJ/mol)
1	C4-C5-C6-C7 11°; C7-C8-C9-C10 180°	0.00
2	C4-C5-C6-C7 2°; C7-C8-C9-C10 0°	4.26